Calculated conformers (gas phase, atoms numbered as in the SMILES, hydrogens last, ±0.1 kcal/mol):

C=CCC/C(O)=C/C1CC1:

conformer	shape	relative energy (kcal/mol)
1	C1-C2-C3-C4 117°; C2-C3-C4-C5 -62°; C3-C4-C5-O6 -61°; C4-C5-O6-H18 175°; C5-C7-C8-C9 56°	0.00
2	C1-C2-C3-C4 119°; C2-C3-C4-C5 63°; C3-C4-C5-O6 60°; C4-C5-O6-H18 -177°; C5-C7-C8-C9 -127°	0.27
3	C1-C2-C3-C4 117°; C2-C3-C4-C5 178°; C3-C4-C5-O6 -63°; C4-C5-O6-H18 177°; C5-C7-C8-C9 126°	0.32
4	C1-C2-C3-C4 -117°; C2-C3-C4-C5 -176°; C3-C4-C5-O6 65°; C4-C5-O6-H18 178°; C5-C7-C8-C9 57°	0.36
5	C1-C2-C3-C4 117°; C2-C3-C4-C5 177°; C3-C4-C5-O6 60°; C4-C5-O6-H18 -177°; C5-C7-C8-C9 -127°	0.47

C=CCC/C(O)=C\C1CC1:

conformer	shape	relative energy (kcal/mol)
1	C1-C2-C3-C4 -119°; C2-C3-C4-C5 -175°; C3-C4-C5-O6 65°; C4-C5-O6-H18 -179°; C5-C7-C8-C9 125°	0.00
2	C1-C2-C3-C4 117°; C2-C3-C4-C5 63°; C3-C4-C5-O6 69°; C4-C5-O6-H18 -177°; C5-C7-C8-C9 -135°	0.06
3	C1-C2-C3-C4 116°; C2-C3-C4-C5 -67°; C3-C4-C5-O6 -70°; C4-C5-O6-H18 176°; C5-C7-C8-C9 132°	0.08
4	C1-C2-C3-C4 116°; C2-C3-C4-C5 179°; C3-C4-C5-O6 64°; C4-C5-O6-H18 -179°; C5-C7-C8-C9 56°	0.13
5	C1-C2-C3-C4 116°; C2-C3-C4-C5 176°; C3-C4-C5-O6 -72°; C4-C5-O6-H18 177°; C5-C7-C8-C9 132°	0.28

C=CCC/C(O)=C\C1CCC1:

conformer	shape	relative energy (kcal/mol)
1	C1-C2-C3-C4 119°; C2-C3-C4-C5 66°; C3-C4-C5-O6 76°; C4-C5-O6-H19 -176°; C5-C7-C8-C9 125°	0.00
2	C1-C2-C3-C4 120°; C2-C3-C4-C5 177°; C3-C4-C5-O6 -70°; C4-C5-O6-H19 178°; C5-C7-C8-C9 -127°	0.44
3	C1-C2-C3-C4 118°; C2-C3-C4-C5 -178°; C3-C4-C5-O6 76°; C4-C5-O6-H19 -177°; C5-C7-C8-C9 -129°	0.63
4	C1-C2-C3-C4 115°; C2-C3-C4-C5 178°; C3-C4-C5-O6 67°; C4-C5-O6-H19 -179°; C5-C7-C8-C9 127°	0.64
5	C1-C2-C3-C4 0°; C2-C3-C4-C5 179°; C3-C4-C5-O6 73°; C4-C5-O6-H19 -178°; C5-C7-C8-C9 178°	1.59

C=CCC/C(O)=C/CC(=O)O:

conformer	shape	relative energy (kcal/mol)
1	C1-C2-C3-C4 115°; C2-C3-C4-C5 -63°; C3-C4-C5-O6 -63°; C4-C5-O6-H19 156°; C5-C7-C8-C9 67°; hydrogen bond O6-H···O10 1.86 Å	0.00
2	C1-C2-C3-C4 117°; C2-C3-C4-C5 -61°; C3-C4-C5-O6 -62°; C4-C5-O6-H19 155°; C5-C7-C8-C9 79°	1.87
3	C1-C2-C3-C4 120°; C2-C3-C4-C5 62°; C3-C4-C5-O6 59°; C4-C5-O6-H19 178°; C5-C7-C8-C9 5°; hydrogen bond O6-H···O10 1.70 Å	2.33
4	C1-C2-C3-C4 -115°; C2-C3-C4-C5 64°; C3-C4-C5-O6 60°; C4-C5-O6-H19 179°; C5-C7-C8-C9 5°; hydrogen bond O6-H···O10 1.70 Å	2.33
5	C1-C2-C3-C4 118°; C2-C3-C4-C5 63°; C3-C4-C5-O6 60°; C4-C5-O6-H19 158°; C5-C7-C8-C9 79°	2.35

C=CCC/C(O)=C/CC(C)=O:

conformer	shape	relative energy (kcal/mol)
1	C1-C2-C3-C4 -117°; C2-C3-C4-C5 63°; C3-C4-C5-O6 60°; C4-C5-O6-H19 163°; C5-C7-C8-C9 68°; hydrogen bond O6-H···O11 1.85 Å	0.00
2	C1-C2-C3-C4 -120°; C2-C3-C4-C5 180°; C3-C4-C5-O6 -66°; C4-C5-O6-H19 161°; C5-C7-C8-C9 68°; hydrogen bond O6-H···O11 1.85 Å	0.16
3	C1-C2-C3-C4 116°; C2-C3-C4-C5 178°; C3-C4-C5-O6 60°; C4-C5-O6-H19 162°; C5-C7-C8-C9 68°; hydrogen bond O6-H···O11 1.85 Å	0.24
4	C1-C2-C3-C4 -1°; C2-C3-C4-C5 -180°; C3-C4-C5-O6 61°; C4-C5-O6-H19 161°; C5-C7-C8-C9 68°; hydrogen bond O6-H···O11 1.85 Å	0.34
5	C1-C2-C3-C4 118°; C2-C3-C4-C5 179°; C3-C4-C5-O6 176°; C4-C5-O6-H19 161°; C5-C7-C8-C9 69°; hydrogen bond O6-H···O11 1.86 Å	0.67

C=CCC/C(O)=C/OC:

conformer	shape	relative energy (kcal/mol)
1	C1-C2-C3-C4 117°; C2-C3-C4-C5 62°; C3-C4-C5-O6 62°; C4-C5-O6-H17 -179°; C5-C7-O8-C9 142°	0.00
2	C1-C2-C3-C4 117°; C2-C3-C4-C5 -63°; C3-C4-C5-O6 -59°; C4-C5-O6-H17 180°; C5-C7-O8-C9 140°	0.03
3	C1-C2-C3-C4 117°; C2-C3-C4-C5 61°; C3-C4-C5-O6 58°; C4-C5-O6-H17 179°; C5-C7-O8-C9 -142°	0.04
4	C1-C2-C3-C4 -116°; C2-C3-C4-C5 -175°; C3-C4-C5-O6 65°; C4-C5-O6-H17 -178°; C5-C7-O8-C9 140°	0.10
5	C1-C2-C3-C4 119°; C2-C3-C4-C5 -179°; C3-C4-C5-O6 65°; C4-C5-O6-H17 -178°; C5-C7-O8-C9 139°	0.26